## Conformers, calculated (isolated molecules, atoms numbered as in the SMILES, hydrogens last, ±0.004 eV)

### C=C[C@H](OC(=O)C[Si](C)(C)C)C(=O)OC

conformer: shape, energy above the lowest (eV)
- 1: C1-C2-C3-O4 4°; C2-C3-O4-C5 172°; C3-O4-C5-O6 -4°; O4-C5-C7-Si8 -84°; C5-C7-Si8-C9 69°, 0.000
- 2: C1-C2-C3-O4 2°; C2-C3-O4-C5 173°; C3-O4-C5-O6 0°; O4-C5-C7-Si8 -86°; C5-C7-Si8-C9 -53°, 0.040
- 3: C1-C2-C3-O4 -132°; C2-C3-O4-C5 178°; C3-O4-C5-O6 -1°; O4-C5-C7-Si8 -88°; C5-C7-Si8-C9 -173°, 0.064
- 4: C1-C2-C3-O4 -127°; C2-C3-O4-C5 175°; C3-O4-C5-O6 -3°; O4-C5-C7-Si8 77°; C5-C7-Si8-C9 43°, 0.096
- 5: C1-C2-C3-O4 3°; C2-C3-O4-C5 170°; C3-O4-C5-O6 -4°; O4-C5-C7-Si8 -179°; C5-C7-Si8-C9 61°, 0.165

### C=C[C@H](OC(=O)C[Si](C)(C)C)[S@](C)=O

- 1: C1-C2-C3-O4 -135°; C2-C3-O4-C5 141°; C3-O4-C5-O6 -7°; O4-C5-C7-Si8 -91°; C5-C7-Si8-C9 75°, 0.000
- 2: C1-C2-C3-O4 -127°; C2-C3-O4-C5 132°; C3-O4-C5-O6 3°; O4-C5-C7-Si8 90°; C5-C7-Si8-C9 -176°, 0.063
- 3: C1-C2-C3-O4 -120°; C2-C3-O4-C5 94°; C3-O4-C5-O6 -1°; O4-C5-C7-Si8 80°; C5-C7-Si8-C9 -74°, 0.111

### C=C[C@H](OC(=O)Cc1ccc(C#N)cc1)[S@](C)=O

- 1: C1-C2-C3-O4 -3°; C2-C3-O4-C5 155°; C3-O4-C5-O6 -9°; O4-C5-C7-C8 -62°; C5-C7-C8-C9 -66°, 0.000
- 2: C1-C2-C3-O4 -130°; C2-C3-O4-C5 136°; C3-O4-C5-O6 -4°; O4-C5-C7-C8 -80°; C5-C7-C8-C9 -105°, 0.001
- 3: C1-C2-C3-O4 -136°; C2-C3-O4-C5 165°; C3-O4-C5-O6 -15°; O4-C5-C7-C8 -159°; C5-C7-C8-C9 -122°, 0.004
- 4: C1-C2-C3-O4 -137°; C2-C3-O4-C5 164°; C3-O4-C5-O6 -16°; O4-C5-C7-C8 -161°; C5-C7-C8-C9 -123°, 0.005
- 5: C1-C2-C3-O4 -135°; C2-C3-O4-C5 142°; C3-O4-C5-O6 -9°; O4-C5-C7-C8 -40°; C5-C7-C8-C9 -50°, 0.024

### C=C[C@H](OC(=O)Cc1ccc(C)cc1)C(=C)C

- 1: C1-C2-C3-O4 8°; C2-C3-O4-C5 86°; C3-O4-C5-O6 5°; O4-C5-C7-C8 77°; C5-C7-C8-C9 -104°, 0.000
- 2: C1-C2-C3-O4 3°; C2-C3-O4-C5 158°; C3-O4-C5-O6 -9°; O4-C5-C7-C8 -69°; C5-C7-C8-C9 -73°, 0.001
- 3: C1-C2-C3-O4 143°; C2-C3-O4-C5 155°; C3-O4-C5-O6 -9°; O4-C5-C7-C8 -73°; C5-C7-C8-C9 -68°, 0.020
- 4: C1-C2-C3-O4 141°; C2-C3-O4-C5 155°; C3-O4-C5-O6 -9°; O4-C5-C7-C8 -72°; C5-C7-C8-C9 -72°, 0.020
- 5: C1-C2-C3-O4 5°; C2-C3-O4-C5 92°; C3-O4-C5-O6 6°; O4-C5-C7-C8 79°; C5-C7-C8-C9 -105°, 0.028

### C=C[C@H](OC(=O)Cc1ccc(C)cc1)C1CC1

- 1: C1-C2-C3-O4 -2°; C2-C3-O4-C5 141°; C3-O4-C5-O6 -10°; O4-C5-C7-C8 -84°; C5-C7-C8-C9 -77°, 0.000
- 2: C1-C2-C3-O4 -124°; C2-C3-O4-C5 143°; C3-O4-C5-O6 -7°; O4-C5-C7-C8 -82°; C5-C7-C8-C9 96°, 0.009
- 3: C1-C2-C3-O4 -114°; C2-C3-O4-C5 83°; C3-O4-C5-O6 8°; O4-C5-C7-C8 81°; C5-C7-C8-C9 68°, 0.020
- 4: C1-C2-C3-O4 -124°; C2-C3-O4-C5 135°; C3-O4-C5-O6 2°; O4-C5-C7-C8 74°; C5-C7-C8-C9 -94°, 0.030
- 5: C1-C2-C3-O4 -2°; C2-C3-O4-C5 140°; C3-O4-C5-O6 -1°; O4-C5-C7-C8 -166°; C5-C7-C8-C9 97°, 0.048

### C=C[C@H](OC(=O)Cc1ccc(C)cc1)C1CCC1

- 1: C1-C2-C3-O4 0°; C2-C3-O4-C5 137°; C3-O4-C5-O6 -7°; O4-C5-C7-C8 -79°; C5-C7-C8-C9 97°, 0.000
- 2: C1-C2-C3-O4 -6°; C2-C3-O4-C5 130°; C3-O4-C5-O6 2°; O4-C5-C7-C8 73°; C5-C7-C8-C9 79°, 0.051
- 3: C1-C2-C3-O4 -117°; C2-C3-O4-C5 93°; C3-O4-C5-O6 -4°; O4-C5-C7-C8 -80°; C5-C7-C8-C9 100°, 0.057
- 4: C1-C2-C3-O4 -132°; C2-C3-O4-C5 159°; C3-O4-C5-O6 -10°; O4-C5-C7-C8 -79°; C5-C7-C8-C9 101°, 0.070
- 5: C1-C2-C3-O4 -128°; C2-C3-O4-C5 139°; C3-O4-C5-O6 3°; O4-C5-C7-C8 89°; C5-C7-C8-C9 86°, 0.076